Conformers, calculated (isolated molecules, atoms numbered as in the SMILES, hydrogens last, ±0.1 kcal/mol)

**O=C1[C@@H](C(F)F)CC[C@H]1S**

conformer	shape	ΔE (kcal/mol)
1	C2-C3-C4-F5 -173°; C8-C9-S10-H18 164°	0.00
2	C2-C3-C4-F5 -175°; C8-C9-S10-H18 148°	0.52
3	C2-C3-C4-F5 -176°; C8-C9-S10-H18 66°	0.86
4	C2-C3-C4-F5 -175°; C8-C9-S10-H18 -54°	2.15

**O=C1[C@H](CCO)CC[C@@H]1S**

conformer	shape	ΔE (kcal/mol)
1	C2-C3-C4-C5 -74°; C3-C4-C5-O6 50°; C4-C5-O6-H16 52°; C8-C9-S10-H22 -77°	0.00
2	C2-C3-C4-C5 91°; C3-C4-C5-O6 -49°; C4-C5-O6-H16 -27°; C8-C9-S10-H22 -163°; hydrogen bond O6-H···O1 1.97 Å	0.01
3	C2-C3-C4-C5 172°; C3-C4-C5-O6 -58°; C4-C5-O6-H16 -65°; C8-C9-S10-H22 -165°	0.33
4	C2-C3-C4-C5 -44°; C3-C4-C5-O6 94°; C4-C5-O6-H16 -51°; C8-C9-S10-H22 -163°; hydrogen bond O6-H···O1 1.99 Å	1.14
5	C2-C3-C4-C5 74°; C3-C4-C5-O6 -78°; C4-C5-O6-H16 62°; C8-C9-S10-H22 -158°; hydrogen bond O6-H···O1 1.94 Å	1.15

**O=C1[C@H](CCl)CC[C@H]1S**

conformer	shape	ΔE (kcal/mol)
1	C2-C3-C4-Cl5 -63°; C7-C8-S9-H18 153°	0.00
2	C2-C3-C4-Cl5 -65°; C7-C8-S9-H18 168°	0.08
3	C2-C3-C4-Cl5 176°; C7-C8-S9-H18 162°	0.38
4	C2-C3-C4-Cl5 176°; C7-C8-S9-H18 167°	0.76
5	C2-C3-C4-Cl5 -63°; C7-C8-S9-H18 -57°	1.59

**O=C1[C@H](CCl)CC[C@@H]1S**

conformer	shape	ΔE (kcal/mol)
1	C2-C3-C4-Cl5 174°; C7-C8-S9-H18 -166°	0.00
2	C2-C3-C4-Cl5 -67°; C7-C8-S9-H18 -162°	0.75
3	C2-C3-C4-Cl5 177°; C7-C8-S9-H18 -151°	1.37
4	C2-C3-C4-Cl5 -67°; C7-C8-S9-H18 -145°	1.55
5	C2-C3-C4-Cl5 174°; C7-C8-S9-H18 47°	2.21

**O=C1[C@H](Cc2ccccc2)CC[C@H]1S**

conformer	shape	ΔE (kcal/mol)
1	C2-C3-C4-C5 -65°; C3-C4-C5-C6 -94°; C12-C13-S14-H28 167°	0.00
2	C2-C3-C4-C5 -67°; C3-C4-C5-C6 -95°; C12-C13-S14-H28 156°	0.12
3	C2-C3-C4-C5 176°; C3-C4-C5-C6 -78°; C12-C13-S14-H28 161°	0.75
4	C2-C3-C4-C5 178°; C3-C4-C5-C6 -74°; C12-C13-S14-H28 165°	1.13
5	C2-C3-C4-C5 -67°; C3-C4-C5-C6 82°; C12-C13-S14-H28 -54°	1.67

**O=C1[C@H](Cc2ccccc2)CC[C@@H]1S**

conformer	shape	ΔE (kcal/mol)
1	C2-C3-C4-C5 -65°; C3-C4-C5-C6 -91°; C12-C13-S14-H28 -162°	0.00
2	C2-C3-C4-C5 174°; C3-C4-C5-C6 -78°; C12-C13-S14-H28 -164°	0.17
3	C2-C3-C4-C5 -66°; C3-C4-C5-C6 -94°; C12-C13-S14-H28 -153°	0.50
4	C2-C3-C4-C5 179°; C3-C4-C5-C6 104°; C12-C13-S14-H28 -154°	1.24
5	C2-C3-C4-C5 -63°; C3-C4-C5-C6 84°; C12-C13-S14-H28 -59°	1.31